Computed bonds broken and formed (isolated molecules, 298.15 K, bond dissociation enthalpies in kJ/mol, machine-learned potential, ±2 kJ/mol):

N#Cc1ccccc1O + [H][H] (hydrogen) → Oc1ccccc1 (phenol) + C#N (hydrogen cyanide); broken C-C in N#Cc1ccccc1O 568.4, H-H in [H][H] (hydrogen) 435.4; formed C-H in Oc1ccccc1 (phenol) 473.7, C-H in C#N (hydrogen cyanide) 528.3; ΔH 1003.8 - 1002.0 = 1.8 kJ/mol

NCc1ccccc1F + N (ammonia) → Nc1ccccc1F + CN (methylamine); broken C-C in NCc1ccccc1F 410.3, N-H in N (ammonia) 448.6; formed C-N in Nc1ccccc1F 444.1, C-H in CN (methylamine) 387.8; ΔH 858.9 - 831.9 = 27.0 kJ/mol